## Conformers (computed, gas phase, atoms numbered as in the SMILES, hydrogens last, machine-learned potential, ±0.004 eV)

### C=C[C@H](N/C=C/C1CC1)C(F)(F)F

conformer	shape	energy above the lowest (eV)
1	C1-C2-C3-N4 -1°; C2-C3-N4-C5 76°; C3-N4-C5-C6 6°; C5-C6-C7-C8 -145°; C2-C3-C10-F11 -49°	0.000
2	C1-C2-C3-N4 -13°; C2-C3-N4-C5 161°; C3-N4-C5-C6 148°; C5-C6-C7-C8 102°; C2-C3-C10-F11 65°	0.007
3	C1-C2-C3-N4 -14°; C2-C3-N4-C5 152°; C3-N4-C5-C6 -6°; C5-C6-C7-C8 145°; C2-C3-C10-F11 -57°	0.029
4	C1-C2-C3-N4 -119°; C2-C3-N4-C5 75°; C3-N4-C5-C6 13°; C5-C6-C7-C8 106°; C2-C3-C10-F11 66°	0.035

### C=C[C@H](N/C=C\C1CC1)C(F)(F)F

conformer	shape	energy above the lowest (eV)
1	C1-C2-C3-N4 -13°; C2-C3-N4-C5 159°; C3-N4-C5-C6 152°; C5-C6-C7-C8 -130°; C2-C3-C10-F11 -55°	0.000
2	C1-C2-C3-N4 -17°; C2-C3-N4-C5 -66°; C3-N4-C5-C6 -153°; C5-C6-C7-C8 61°; C2-C3-C10-F11 -180°	0.047
3	C1-C2-C3-N4 -112°; C2-C3-N4-C5 75°; C3-N4-C5-C6 -145°; C5-C6-C7-C8 129°; C2-C3-C10-F11 -174°	0.049
4	C1-C2-C3-N4 -127°; C2-C3-N4-C5 162°; C3-N4-C5-C6 152°; C5-C6-C7-C8 -59°; C2-C3-C10-F11 -58°	0.051
5	C1-C2-C3-N4 -118°; C2-C3-N4-C5 74°; C3-N4-C5-C6 -150°; C5-C6-C7-C8 -55°; C2-C3-C10-F11 -173°	0.074

### CC(=O)CC/C(=N/O)c1cccs1

conformer	shape	energy above the lowest (eV)
1	C1-C2-C4-C5 -150°; C2-C4-C5-C6 69°; C4-C5-C6-N7 0°; C6-N7-O8-H21 179°; C5-C6-C9-C10 -179°	0.000
2	C1-C2-C4-C5 -177°; C2-C4-C5-C6 -176°; C4-C5-C6-N7 -103°; C6-N7-O8-H21 177°; C5-C6-C9-C10 -164°	0.024
3	C1-C2-C4-C5 180°; C2-C4-C5-C6 179°; C4-C5-C6-N7 2°; C6-N7-O8-H21 -180°; C5-C6-C9-C10 -178°	0.029
4	C1-C2-C4-C5 53°; C2-C4-C5-C6 61°; C4-C5-C6-N7 -106°; C6-N7-O8-H21 178°; C5-C6-C9-C10 -162°	0.071

### CC(=O)CC/C(=N\O)c1cccs1

conformer	shape	energy above the lowest (eV)
1	C1-C2-C4-C5 -172°; C2-C4-C5-C6 -176°; C4-C5-C6-N7 -83°; C6-N7-O8-H21 -178°; C5-C6-C9-C10 -1°	0.000
2	C1-C2-C4-C5 -154°; C2-C4-C5-C6 83°; C4-C5-C6-N7 75°; C6-N7-O8-H21 177°; C5-C6-C9-C10 6°	0.002
3	C1-C2-C4-C5 -96°; C2-C4-C5-C6 -180°; C4-C5-C6-N7 -86°; C6-N7-O8-H21 -179°; C5-C6-C9-C10 -2°	0.044
4	C1-C2-C4-C5 -178°; C2-C4-C5-C6 -176°; C4-C5-C6-N7 -84°; C6-N7-O8-H21 -177°; C5-C6-C9-C10 -172°	0.058
5	C1-C2-C4-C5 -96°; C2-C4-C5-C6 73°; C4-C5-C6-N7 -95°; C6-N7-O8-H21 -179°; C5-C6-C9-C10 0°	0.069